Acidities (calculated, gas phase, 298.15 K, ±0.02 eV)

COC(CP(C)C)=NCCC#N:

ion formed	atom	deprotonation enthalpy (eV)
COC(CP(C)C)=NC[CH-]C#N	C	15.842

COCC=CC=CCC(=O)O:

ion formed	atom	deprotonation enthalpy (eV)
COCC=CC=CCC(=O)[O-]	O	14.719
COCC=CC=C[CH-]C(=O)O	C	14.866

O=[N+]([O-])C1CN(Cc2ccccc2)CCO1:

ion formed	atom	deprotonation enthalpy (eV)
O=[N+]([O-])[C-]1CN(Cc2ccccc2)CCO1	C	15.504

COC(=O)CC(N)CO:

ion formed	atom	deprotonation enthalpy (eV)
COC(=O)[CH-]C(N)CO	C	15.679
COC(=O)CC(N)C[O-]	O	16.008
COC(=O)CC([NH-])CO	N	16.417

c1ccc(C2CCN2)cc1:

ion formed	atom	deprotonation enthalpy (eV)
c1ccc(C2CC[N-]2)cc1	N	16.759